**Conformers (computed, isolated molecules, atoms numbered as in the SMILES, hydrogens last, from a machine-learned potential, ±0.1 kcal/mol)**

C[C@H]1CC[C@H]2CNCO[C@@]2(CN)[C@@H]1NCc1c[nH]cc1NO

conformer,shape,ΔE (kcal/mol)
1,O9-C10-C11-N12 56°; C10-C11-N12-H39 48°; C10-C13-N14-C15 157°; C13-N14-C15-C16 -73°; N14-C15-C16-C17 122°; C1 on C2 axial; C6 on C5 equatorial; O9 on C10 axial; C11 on C10 equatorial; N14 on C13 axial; C4 on C5 axial; C11 on C10 axial; C13 on C10 equatorial; hydrogen bond O22-H···N12 2.00 Å,0.00
2,O9-C10-C11-N12 -158°; C10-C11-N12-H39 -71°; C10-C13-N14-C15 164°; C13-N14-C15-C16 -169°; N14-C15-C16-C17 -119°; C1 on C2 axial; C6 on C5 equatorial; O9 on C10 axial; C11 on C10 equatorial; N14 on C13 axial; C4 on C5 axial; C11 on C10 axial; C13 on C10 equatorial,4.31
3,O9-C10-C11-N12 -162°; C10-C11-N12-H39 -167°; C10-C13-N14-C15 128°; C13-N14-C15-C16 72°; N14-C15-C16-C17 -125°; C1 on C2 axial; C6 on C5 equatorial; O9 on C10 axial; C11 on C10 equatorial; N14 on C13 axial; C4 on C5 axial; C11 on C10 axial; C13 on C10 equatorial; hydrogen bond N14-H···N12 2.04 Å,5.08
4,O9-C10-C11-N12 58°; C10-C11-N12-H39 -169°; C10-C13-N14-C15 -70°; C13-N14-C15-C16 180°; N14-C15-C16-C17 -123°; C1 on C2 axial; C6 on C5 equatorial; O9 on C10 axial; C11 on C10 equatorial; N14 on C13 axial; C4 on C5 axial; C11 on C10 axial; C13 on C10 equatorial; hydrogen bond N14-H···N12 2.29 Å,6.57
5,O9-C10-C11-N12 56°; C10-C11-N12-H39 -42°; C10-C13-N14-C15 160°; C13-N14-C15-C16 -171°; N14-C15-C16-C17 -98°; hydrogen bond O22-H···N12 1.95 Å,7.58

C[C@H]1CC[C@H]2COC[C@@H](S(C)(=O)=O)[C@H]2CC1

conformer,shape,ΔE (kcal/mol)
1,C8-C9-S10-C11 -77°; C4 on C5 equatorial; S10 on C9 equatorial; C15 on C14 axial,0.00
2,C8-C9-S10-C11 -81°; C4 on C5 equatorial; S10 on C9 equatorial; C15 on C14 axial,0.17
3,C8-C9-S10-C11 174°; C4 on C5 equatorial; S10 on C9 equatorial; C15 on C14 axial,1.20
4,C8-C9-S10-C11 -77°; C4 on C5 equatorial; S10 on C9 equatorial; C15 on C14 axial,1.34
5,C8-C9-S10-C11 44°; C4 on C5 equatorial; S10 on C9 equatorial; C15 on C14 axial,2.78

C[C@H]1CC[C@H]2CSC[C@H]2[C@H]([Si](C)(C)C)[C@@H]1CCCc1ccon1

conformer,shape,ΔE (kcal/mol)
1,C9-C10-Si11-C12 -163°; C10-C15-C16-C17 -74°; C15-C16-C17-C18 178°; C16-C17-C18-C19 -73°; C17-C18-C19-C20 -82°,0.00
2,C9-C10-Si11-C12 169°; C10-C15-C16-C17 144°; C15-C16-C17-C18 173°; C16-C17-C18-C19 -63°; C17-C18-C19-C20 -61°,1.16
3,C9-C10-Si11-C12 -39°; C10-C15-C16-C17 151°; C15-C16-C17-C18 -66°; C16-C17-C18-C19 82°; C17-C18-C19-C20 56°,1.84
4,C9-C10-Si11-C12 -71°; C10-C15-C16-C17 141°; C15-C16-C17-C18 178°; C16-C17-C18-C19 180°; C17-C18-C19-C20 66°,1.88
5,C9-C10-Si11-C12 -167°; C10-C15-C16-C17 171°; C15-C16-C17-C18 -55°; C16-C17-C18-C19 -177°; C17-C18-C19-C20 65°,2.74

C[C@H]1CC[C@H]2CSC[C@H]2[C@@H]([Si](C)(C)C)[C@@H]1CCCc1ccon1

conformer,shape,ΔE (kcal/mol)
1,C9-C10-Si11-C12 -29°; C10-C15-C16-C17 -66°; C15-C16-C17-C18 -179°; C16-C17-C18-C19 63°; C17-C18-C19-C20 66°,0.00
2,C9-C10-Si11-C12 92°; C10-C15-C16-C17 -67°; C15-C16-C17-C18 -168°; C16-C17-C18-C19 -64°; C17-C18-C19-C20 82°,0.30
3,C9-C10-Si11-C12 -145°; C10-C15-C16-C17 -65°; C15-C16-C17-C18 -175°; C16-C17-C18-C19 178°; C17-C18-C19-C20 -68°,0.47
4,C9-C10-Si11-C12 -28°; C10-C15-C16-C17 -58°; C15-C16-C17-C18 -176°; C16-C17-C18-C19 -177°; C17-C18-C19-C20 66°,1.06
5,C9-C10-Si11-C12 -140°; C10-C15-C16-C17 144°; C15-C16-C17-C18 -180°; C16-C17-C18-C19 64°; C17-C18-C19-C20 64°,1.74

C[C@H]1CC[C@H]2CSC[C@@H]2[C@H]([Si](C)(C)C)[C@H]1CCCc1ccon1

conformer,shape,ΔE (kcal/mol)
1,C9-C10-Si11-C12 159°; C10-C15-C16-C17 -168°; C15-C16-C17-C18 54°; C16-C17-C18-C19 52°; C17-C18-C19-C20 66°,0.00
2,C9-C10-Si11-C12 -157°; C10-C15-C16-C17 -61°; C15-C16-C17-C18 -174°; C16-C17-C18-C19 179°; C17-C18-C19-C20 -68°,0.11
3,C9-C10-Si11-C12 -159°; C10-C15-C16-C17 -65°; C15-C16-C17-C18 -178°; C16-C17-C18-C19 179°; C17-C18-C19-C20 173°,0.45
4,C9-C10-Si11-C12 -76°; C10-C15-C16-C17 -164°; C15-C16-C17-C18 169°; C16-C17-C18-C19 -62°; C17-C18-C19-C20 -61°,0.87
5,C9-C10-Si11-C12 -73°; C10-C15-C16-C17 -167°; C15-C16-C17-C18 47°; C16-C17-C18-C19 52°; C17-C18-C19-C20 -138°,0.96

C[C@H]1CC[C@H]2CSC[C@@H]2[C@@H]([Si](C)(C)C)[C@H]1CCCc1ccon1

conformer,shape,ΔE (kcal/mol)
1,C9-C10-Si11-C12 36°; C10-C15-C16-C17 -166°; C15-C16-C17-C18 178°; C16-C17-C18-C19 63°; C17-C18-C19-C20 63°,0.00
2,C9-C10-Si11-C12 36°; C10-C15-C16-C17 -168°; C15-C16-C17-C18 175°; C16-C17-C18-C19 67°; C17-C18-C19-C20 -159°,0.28
3,C9-C10-Si11-C12 160°; C10-C15-C16-C17 -172°; C15-C16-C17-C18 63°; C16-C17-C18-C19 -178°; C17-C18-C19-C20 -65°,1.43
4,C9-C10-Si11-C12 157°; C10-C15-C16-C17 -152°; C15-C16-C17-C18 -117°; C16-C17-C18-C19 178°; C17-C18-C19-C20 68°,3.84